## Bond strengths (computed, gas phase, 298.15 K, ±0.6 kcal/mol)

### COC(=O)CC(CC#N)OC(C)=O

{"bond": "C-O", "radicals_formed": "[CH3] (methyl radical) + CC(=O)OC(CC#N)CC([O])=O", "bond_dissociation_enthalpy_kcal_per_mol": 89.7}
{"bond": "C-O", "radicals_formed": "C[O] (methoxy radical) + CC(=O)OC(C[C]=O)CC#N", "bond_dissociation_enthalpy_kcal_per_mol": 101.8}
{"bond": "C-C", "radicals_formed": "CO[C]=O + [CH2]C(CC#N)OC(C)=O", "bond_dissociation_enthalpy_kcal_per_mol": 95.6}
{"bond": "C-C", "radicals_formed": "[CH2]C(=O)OC + CC(=O)O[CH]CC#N", "bond_dissociation_enthalpy_kcal_per_mol": 88.0}
{"bond": "C-C", "radicals_formed": "COC(=O)C[CH]OC(C)=O + [CH2]C#N", "bond_dissociation_enthalpy_kcal_per_mol": 83.8}
{"bond": "C-C", "radicals_formed": "[CH2]C(CC(=O)OC)OC(C)=O + [C]#N", "bond_dissociation_enthalpy_kcal_per_mol": 122.0}
{"bond": "C-O", "radicals_formed": "COC(=O)C[CH]CC#N + CC([O])=O", "bond_dissociation_enthalpy_kcal_per_mol": 90.4}
{"bond": "C-O", "radicals_formed": "COC(=O)CC([O])CC#N + C[C]=O (acetyl radical)", "bond_dissociation_enthalpy_kcal_per_mol": 101.4}
{"bond": "C-C", "radicals_formed": "COC(=O)CC(CC#N)O[C]=O + [CH3] (methyl radical)", "bond_dissociation_enthalpy_kcal_per_mol": 95.8}
{"bond": "C-H", "radicals_formed": "[CH2]OC(=O)CC(CC#N)OC(C)=O + [H] (hydrogen atom)", "bond_dissociation_enthalpy_kcal_per_mol": 100.3}
{"bond": "C-H", "radicals_formed": "COC(=O)[CH]C(CC#N)OC(C)=O + [H] (hydrogen atom)", "bond_dissociation_enthalpy_kcal_per_mol": 96.7}
{"bond": "C-H", "radicals_formed": "COC(=O)C[C](CC#N)OC(C)=O + [H] (hydrogen atom)", "bond_dissociation_enthalpy_kcal_per_mol": 100.8}
{"bond": "C-H", "radicals_formed": "COC(=O)CC([CH]C#N)OC(C)=O + [H] (hydrogen atom)", "bond_dissociation_enthalpy_kcal_per_mol": 95.2}
{"bond": "C-H", "radicals_formed": "[CH2]C(=O)OC(CC#N)CC(=O)OC + [H] (hydrogen atom)", "bond_dissociation_enthalpy_kcal_per_mol": 98.6}

### CN(C)c1c[nH]c(-c2ccccc2)n1

{"bond": "C-N", "radicals_formed": "[CH3] (methyl radical) + C[N]c1c[nH]c(-c2ccccc2)n1", "bond_dissociation_enthalpy_kcal_per_mol": 68.0}
{"bond": "C-N", "radicals_formed": "C[N]C + [c]1c[nH]c(-c2ccccc2)n1", "bond_dissociation_enthalpy_kcal_per_mol": 101.7}
{"bond": "C-C", "radicals_formed": "CN(C)c1c[nH][c]n1 + [c]1ccccc1 (phenyl radical)", "bond_dissociation_enthalpy_kcal_per_mol": 125.0}
{"bond": "C-H", "radicals_formed": "[CH2]N(C)c1c[nH]c(-c2ccccc2)n1 + [H] (hydrogen atom)", "bond_dissociation_enthalpy_kcal_per_mol": 91.5}
{"bond": "C-H", "radicals_formed": "CN(C)c1[c][nH]c(-c2ccccc2)n1 + [H] (hydrogen atom)", "bond_dissociation_enthalpy_kcal_per_mol": 107.5}
{"bond": "N-H", "radicals_formed": "CN(C)C1=C[N]C(c2ccccc2)=N1 + [H] (hydrogen atom)", "bond_dissociation_enthalpy_kcal_per_mol": 75.8}
{"bond": "C-H", "radicals_formed": "CN(C)c1c[nH]c(-c2[c]cccc2)n1 + [H] (hydrogen atom)", "bond_dissociation_enthalpy_kcal_per_mol": 111.3}
{"bond": "C-H", "radicals_formed": "CN(C)c1c[nH]c(-c2c[c]ccc2)n1 + [H] (hydrogen atom)", "bond_dissociation_enthalpy_kcal_per_mol": 112.7}
{"bond": "C-H", "radicals_formed": "CN(C)c1c[nH]c(-c2cc[c]cc2)n1 + [H] (hydrogen atom)", "bond_dissociation_enthalpy_kcal_per_mol": 113.0}

### BCCCl

{"bond": "C-B", "radicals_formed": "[BH2] + [CH2]CCl", "bond_dissociation_enthalpy_kcal_per_mol": 102.9}
{"bond": "C-C", "radicals_formed": "B[CH2] + [CH2]Cl", "bond_dissociation_enthalpy_kcal_per_mol": 79.9}
{"bond": "C-Cl", "radicals_formed": "BC[CH2] + [Cl] (chlorine atom)", "bond_dissociation_enthalpy_kcal_per_mol": 84.2}
{"bond": "B-H", "radicals_formed": "[BH]CCCl + [H] (hydrogen atom)", "bond_dissociation_enthalpy_kcal_per_mol": 104.2}
{"bond": "C-H", "radicals_formed": "B[CH]CCl + [H] (hydrogen atom)", "bond_dissociation_enthalpy_kcal_per_mol": 91.0}
{"bond": "C-H", "radicals_formed": "BC[CH]Cl + [H] (hydrogen atom)", "bond_dissociation_enthalpy_kcal_per_mol": 92.9}